## Computed enthalpies of homolysis (isolated molecules, 298.15 K, from a machine-learned potential, ±2 kJ/mol)

### CC(=S)OCc1ccncc1

bond	radicals formed	enthalpy of homolysis (kJ/mol)
C-O	CC([O])=S + [CH2]c1ccncc1	215
C-H	CC(=S)O[CH]c1ccncc1 + hydrogen atom, [H]	360
C-C	methyl radical, [CH3] + S=[C]OCc1ccncc1	378
C-H	[CH2]C(=S)OCc1ccncc1 + hydrogen atom, [H]	381
C-O	C[C]=S + [O]Cc1ccncc1	396
C-C	[CH2]OC(C)=S + [c]1ccncc1	420
C-H	CC(=S)OCc1c[c]ncc1 + hydrogen atom, [H]	449
C-H	CC(=S)OCc1[c]cncc1 + hydrogen atom, [H]	475

### CC(N=[N+]=[N-])C1CCC1

bond	radicals formed	enthalpy of homolysis (kJ/mol)
C-N	C[CH]C1CCC1 + [N]=[N+]=[N-]	305
C-C	methyl radical, [CH3] + [N-]=[N+]=N[CH]C1CCC1	341
C-C	C[CH]N=[N+]=[N-] + [CH]1CCC1	345
C-H	C[C](N=[N+]=[N-])C1CCC1 + hydrogen atom, [H]	375
C-H	CC(N=[N+]=[N-])[C]1CCC1 + hydrogen atom, [H]	414
C-H	CC(N=[N+]=[N-])C1C[CH]C1 + hydrogen atom, [H]	419
C-H	CC(N=[N+]=[N-])C1[CH]CC1 + hydrogen atom, [H]	420
C-H	[CH2]C(N=[N+]=[N-])C1CCC1 + hydrogen atom, [H]	430

### CNC1(Cn2ccnn2)c2nncnc2CC1O

bond	radicals formed	enthalpy of homolysis (kJ/mol)
C-C	CN[C]1c2nncnc2CC1O + [CH2]n1ccnn1	275
C-N	C[NH] + OC1Cc2ncnnc2[C]1Cn1ccnn1	307
C-N	methyl radical, [CH3] + [NH]C1(Cn2ccnn2)c2nncnc2CC1O	345
C-H	CNC1(Cn2ccnn2)c2nncnc2[CH]C1O + hydrogen atom, [H]	374
C-H	[CH2]NC1(Cn2ccnn2)c2nncnc2CC1O + hydrogen atom, [H]	382
C-H	CNC1(Cn2ccnn2)[C](O)Cc2ncnnc21 + hydrogen atom, [H]	391
C-H	CNC1([CH]n2ccnn2)c2nncnc2CC1O + hydrogen atom, [H]	397
C-O	CNC1(Cn2ccnn2)[CH]Cc2ncnnc21 + hydroxyl radical, [OH]	402
N-H	C[N]C1(Cn2ccnn2)c2nncnc2CC1O + hydrogen atom, [H]	405
C-N	[CH2]C1(NC)c2nncnc2CC1O + C1=CN=N[N]1	422
O-H	CNC1(Cn2ccnn2)c2nncnc2CC1[O] + hydrogen atom, [H]	455
C-H	CNC1(Cn2ccnn2)c2nn[c]nc2CC1O + hydrogen atom, [H]	460
C-H	CNC1(Cn2c[c]nn2)c2nncnc2CC1O + hydrogen atom, [H]	502
C-H	CNC1(Cn2[c]cnn2)c2nncnc2CC1O + hydrogen atom, [H]	508

### CC(=O)Oc1nc(-c2ccccc2)cs1

bond	radicals formed	enthalpy of homolysis (kJ/mol)
C-O	acetyl radical, C[C]=O + [O]c1nc(-c2ccccc2)cs1	262
C-C	methyl radical, [CH3] + O=[C]Oc1nc(-c2ccccc2)cs1	394
C-O	CC([O])=O + [c]1nc(-c2ccccc2)cs1	407
C-H	[CH2]C(=O)Oc1nc(-c2ccccc2)cs1 + hydrogen atom, [H]	413
C-H	CC(=O)Oc1nc(-c2[c]cccc2)cs1 + hydrogen atom, [H]	468
C-H	CC(=O)Oc1nc(-c2c[c]ccc2)cs1 + hydrogen atom, [H]	471
C-H	CC(=O)Oc1nc(-c2cc[c]cc2)cs1 + hydrogen atom, [H]	473
C-H	CC(=O)Oc1nc(-c2ccccc2)[c]s1 + hydrogen atom, [H]	493
C-C	CC(=O)Oc1n[c]cs1 + phenyl radical, [c]1ccccc1	509

### COC(=O)NCN

bond	radicals formed	enthalpy of homolysis (kJ/mol)
C-N	[CH2]NC(=O)OC + amino radical, [NH2]	349
C-O	methyl radical, [CH3] + NCNC([O])=O	368
C-N	COC([NH])=O + [CH2]N	388
C-H	COC(=O)N[CH]N + hydrogen atom, [H]	395
C-H	[CH2]OC(=O)NCN + hydrogen atom, [H]	415
C-O	methoxy radical, C[O] + NCN[C]=O	417
C-N	CO[C]=O + [NH]CN	427
N-H	COC(=O)NC[NH] + hydrogen atom, [H]	429
N-H	COC(=O)[N]CN + hydrogen atom, [H]	455

### C=CCCCCCF

bond	radicals formed	enthalpy of homolysis (kJ/mol)
C-C	allyl radical, [CH2]C=C + [CH2]CCCF	312
C-H	C=C[CH]CCCCF + hydrogen atom, [H]	358
C-C	[CH2]CC=C + [CH2]CCF	374
C-C	[CH2]CCC=C + [CH2]CF	377
C-C	[CH2]CCCC=C + [CH2]F	385
C-H	C=CCC[CH]CCF + hydrogen atom, [H]	415
C-H	C=CC[CH]CCCF + hydrogen atom, [H]	416
C-H	C=CCCCC[CH]F + hydrogen atom, [H]	417
C-H	C=CCCC[CH]CF + hydrogen atom, [H]	418
C-C	vinyl radical, [CH]=C + [CH2]CCCCF	419
C-H	C=[C]CCCCCF + hydrogen atom, [H]	451
C-H	[CH]=CCCCCCF + hydrogen atom, [H]	465
C-F	[CH2]CCCCC=C + fluorine atom, [F]	474

### CSc1cccc(CCC=O)c1

bond	radicals formed	enthalpy of homolysis (kJ/mol)
C-S	methyl radical, [CH3] + O=CCCc1cccc([S])c1	282
C-C	[CH2]c1cccc(SC)c1 + [CH2]C=O	298
C-C	[CH2]Cc1cccc(SC)c1 + formyl radical, [CH]=O	354
C-S	C[S] + O=CCCc1c[c]ccc1	363
C-H	CSc1cccc([CH]CC=O)c1 + hydrogen atom, [H]	371
C-H	CSc1cccc(CC[C]=O)c1 + hydrogen atom, [H]	375
C-H	CSc1cccc(C[CH]C=O)c1 + hydrogen atom, [H]	378
C-H	[CH2]Sc1cccc(CCC=O)c1 + hydrogen atom, [H]	395
C-C	CSc1c[c]ccc1 + [CH2]CC=O	431
C-H	CSc1c[c]cc(CCC=O)c1 + hydrogen atom, [H]	470
C-H	CSc1[c]c(CCC=O)ccc1 + hydrogen atom, [H]	471
C-H	CSc1[c]ccc(CCC=O)c1 + hydrogen atom, [H]	472
C-H	CSc1cc[c]c(CCC=O)c1 + hydrogen atom, [H]	473